Tautomeric equilibria (computed, gas phase, 298.15 K, ±3 kJ/mol)

| tautomer A | tautomer B | ΔH (A to B) (kJ/mol) | ΔG (A to B) (kJ/mol) |
| --- | --- | --- | --- |
| CC=C1Nc2ccc(-c3ccccc3)cc2N1 | CCc1nc2ccc(-c3ccccc3)cc2[nH]1 | -86 | -82 |
| CCc1nc2cc(-c3ccccc3)ccc2[nH]1 | CCc1nc2ccc(-c3ccccc3)cc2[nH]1 | 0 | 0 |
| CSc1cccc(C(O)=NCO)c1 | CSc1cccc(C(=O)NCO)c1 | -55 | -55 |
| CNc1nc[nH]c1OC1CCC(CC(=O)n2cccn2)O1 | CNc1[nH]cnc1OC1CCC(CC(=O)n2cccn2)O1 | -7 | -7 |
| CNc1nc[nH]c1OC1CCC(C=C(O)n2cccn2)O1 | CNc1[nH]cnc1OC1CCC(CC(=O)n2cccn2)O1 | -74 | -74 |
| CNc1[nH]cnc1OC1CCC(C=C(O)n2cccn2)O1 | CNc1[nH]cnc1OC1CCC(CC(=O)n2cccn2)O1 | -73 | -69 |
| N#CC(N)(C=C(O)O)CS | N#CC(N)(CS)CC(=O)O | -81 | -82 |